**Bond strengths, computed (gas phase, 298.15 K, some bonds left out, from a machine-learned potential, ±0.02 eV)**

**O=[N+]([O-])N1CCC(S)C1**

bond,radicals formed,bond dissociation enthalpy (eV)
N-N,O=[N+][O-] + SC1CC[N]C1,2.003
C-S,O=[N+]([O-])N1C[CH]CC1 + [SH],3.134
S-H,O=[N+]([O-])N1CCC([S])C1 + [H],3.812
C-H,O=[N+]([O-])N1[CH]C(S)CC1 + [H],3.952
C-H,O=[N+]([O-])N1[CH]CC(S)C1 + [H],4.010
C-H,O=[N+]([O-])N1CC[C](S)C1 + [H],4.019
C-H,O=[N+]([O-])N1C[CH]C(S)C1 + [H],4.226

**O=[N+]([O-])N1CCCC1**

bond,radicals formed,bond dissociation enthalpy (eV)
N-N,O=[N+][O-] + C1CC[N]C1,2.034
C-H,O=[N+]([O-])N1[CH]CCC1 + [H],3.992
C-H,O=[N+]([O-])N1C[CH]CC1 + [H],4.270

**OC1CCN(Br)C1**

bond,radicals formed,bond dissociation enthalpy (eV)
Br-N,OC1CC[N]C1 + [Br],1.980
C-O,[OH] + BrN1C[CH]CC1,4.091
C-H,O[C]1CCN(Br)C1 + [H],4.140
C-H,OC1[CH]CN(Br)C1 + [H],4.277
O-H,[O]C1CCN(Br)C1 + [H],4.594

**OC1CCN(C(F)(F)F)C1**

bond,radicals formed,bond dissociation enthalpy (eV)
C-H,OC1[CH]N(C(F)(F)F)CC1 + [H],4.027
C-H,OC1C[CH]N(C(F)(F)F)C1 + [H],4.061
C-O,[OH] + FC(F)(F)N1C[CH]CC1,4.080
C-N,OC1CC[N]C1 + F[C](F)F,4.121
C-H,O[C]1CCN(C(F)(F)F)C1 + [H],4.145
C-H,OC1[CH]CN(C(F)(F)F)C1 + [H],4.271
O-H,[O]C1CCN(C(F)(F)F)C1 + [H],4.612
C-F,OC1CCN([C](F)F)C1 + [F],5.426

**OC1CCN(Cc2ccccc2)C1**

bond,radicals formed,bond dissociation enthalpy (eV)
C-N,OC1CC[N]C1 + [CH2]c1ccccc1,2.938
C-H,OC1CCN([CH]c2ccccc2)C1 + [H],3.647
C-H,OC1[CH]N(Cc2ccccc2)CC1 + [H],3.912
C-H,OC1C[CH]N(Cc2ccccc2)C1 + [H],3.963
C-O,[OH] + [CH]1CCN(Cc2ccccc2)C1,4.114
C-H,O[C]1CCN(Cc2ccccc2)C1 + [H],4.173
C-C,[CH2]N1CCC(O)C1 + [c]1ccccc1,4.188
C-H,OC1[CH]CN(Cc2ccccc2)C1 + [H],4.268
O-H,[O]C1CCN(Cc2ccccc2)C1 + [H],4.611
C-H,OC1CCN(Cc2c[c]ccc2)C1 + [H],4.883
C-H,OC1CCN(Cc2[c]cccc2)C1 + [H],4.886
C-H,OC1CCN(Cc2cc[c]cc2)C1 + [H],4.893

**OC1CCN(O)C1**

bond,radicals formed,bond dissociation enthalpy (eV)
N-O,OC1CC[N]C1 + [OH],2.645
O-H,[O]N1CCC(O)C1 + [H],3.237
C-H,OC1[CH]N(O)CC1 + [H],4.062
C-H,OC1C[CH]N(O)C1 + [H],4.084
C-O,[OH] + ON1C[CH]CC1,4.128
C-H,O[C]1CCN(O)C1 + [H],4.177
C-H,OC1[CH]CN(O)C1 + [H],4.270
O-H,[O]C1CCN(O)C1 + [H],4.515